**Computed conformers (gas phase, atoms numbered as in the SMILES, hydrogens last, machine-learned potential, ±0.4 kJ/mol)**

**C/C(=C\C1CCC1)C(C)C**

conformer	shape	relative energy (kJ/mol)
1	C2-C3-C4-C5 -128°; C1-C2-C8-C9 -62°	0.00
2	C2-C3-C4-C5 178°; C1-C2-C8-C9 -62°	1.75
3	C2-C3-C4-C5 174°; C1-C2-C8-C9 -62°	6.59
4	C2-C3-C4-C5 73°; C1-C2-C8-C9 -62°	6.60

**C/C(=C/C1CCC1)[C@H]1CO1**

conformer	shape	relative energy (kJ/mol)
1	C2-C3-C4-C5 -122°; C1-C2-C8-C9 -122°	0.00
2	C2-C3-C4-C5 110°; C1-C2-C8-C9 84°	1.37
3	C2-C3-C4-C5 -160°; C1-C2-C8-C9 83°	5.22
4	C2-C3-C4-C5 -48°; C1-C2-C8-C9 -46°	8.99

**C/C(=C\C1CCC1)[C@H]1CO1**

conformer	shape	relative energy (kJ/mol)
1	C2-C3-C4-C5 -126°; C1-C2-C8-C9 107°	0.00
2	C2-C3-C4-C5 131°; C1-C2-C8-C9 108°	4.62
3	C2-C3-C4-C5 177°; C1-C2-C8-C9 107°	7.76
4	C2-C3-C4-C5 175°; C1-C2-C8-C9 108°	7.95

**C/C(=C/C1CCC1)CO**

conformer	shape	relative energy (kJ/mol)
1	C2-C3-C4-C5 124°; C1-C2-C8-O9 -65°; C2-C8-O9-H23 -57°	0.00
2	C2-C3-C4-C5 -177°; C1-C2-C8-O9 -69°; C2-C8-O9-H23 -57°	3.77
3	C2-C3-C4-C5 131°; C1-C2-C8-O9 56°; C2-C8-O9-H23 -173°	4.36
4	C2-C3-C4-C5 -174°; C1-C2-C8-O9 -61°; C2-C8-O9-H23 -60°	8.77
5	C2-C3-C4-C5 -166°; C1-C2-C8-O9 -59°; C2-C8-O9-H23 174°	11.33

**C/C(=C\C1CCC1)c1ccc(C(F)(F)F)cc1**

conformer	shape	relative energy (kJ/mol)
1	C2-C3-C4-C5 124°; C1-C2-C8-C9 -33°; C10-C11-C12-F13 3°	0.00
2	C2-C3-C4-C5 128°; C1-C2-C8-C9 -32°; C10-C11-C12-F13 -83°	0.04
3	C2-C3-C4-C5 -136°; C1-C2-C8-C9 -152°; C10-C11-C12-F13 51°	4.97
4	C2-C3-C4-C5 163°; C1-C2-C8-C9 -30°; C10-C11-C12-F13 -39°	6.63
5	C2-C3-C4-C5 -58°; C1-C2-C8-C9 -32°; C10-C11-C12-F13 14°	13.25

**C/C(=C/C1CCC1)c1ccc(Cl)cc1**

conformer	shape	relative energy (kJ/mol)
1	C2-C3-C4-C5 -139°; C1-C2-C8-C9 -53°	0.00
2	C2-C3-C4-C5 37°; C1-C2-C8-C9 -126°	5.04
3	C2-C3-C4-C5 144°; C1-C2-C8-C9 -127°	5.14
4	C2-C3-C4-C5 -71°; C1-C2-C8-C9 -77°	8.54